## Computed conformers (gas phase, atoms numbered as in the SMILES, hydrogens last, ±0.004 eV)

### C[Si](C)(C)/C=C\C=C/C=O

| conformer | shape | ΔE (eV) |
| --- | --- | --- |
| 1 | C1-Si2-C5-C6 180°; C5-C6-C7-C8 180°; C7-C8-C9-O10 -180° | 0.000 |
| 2 | C1-Si2-C5-C6 180°; C5-C6-C7-C8 -180°; C7-C8-C9-O10 0° | 0.041 |
| 3 | C1-Si2-C5-C6 133°; C5-C6-C7-C8 54°; C7-C8-C9-O10 -168° | 0.117 |

### C[Si](C)(C)/C=C/C=C\CC#N

| conformer | shape | ΔE (eV) |
| --- | --- | --- |
| 1 | C1-Si2-C5-C6 121°; C5-C6-C7-C8 -179°; C7-C8-C9-C10 -120° | 0.000 |
| 2 | C1-Si2-C5-C6 0°; C5-C6-C7-C8 179°; C7-C8-C9-C10 128° | 0.000 |
| 3 | C1-Si2-C5-C6 122°; C5-C6-C7-C8 -179°; C7-C8-C9-C10 82° | 0.014 |
| 4 | C1-Si2-C5-C6 120°; C5-C6-C7-C8 -43°; C7-C8-C9-C10 100° | 0.081 |

### C[Si](C)(C)/C=C\C=C/CC#N

| conformer | shape | ΔE (eV) |
| --- | --- | --- |
| 1 | C1-Si2-C5-C6 62°; C5-C6-C7-C8 -179°; C7-C8-C9-C10 -126° | 0.000 |
| 2 | C1-Si2-C5-C6 110°; C5-C6-C7-C8 -68°; C7-C8-C9-C10 127° | 0.098 |
| 3 | C1-Si2-C5-C6 47°; C5-C6-C7-C8 82°; C7-C8-C9-C10 116° | 0.141 |

### C[Si](C)(C)/C=C\C=C\CC#N

| conformer | shape | ΔE (eV) |
| --- | --- | --- |
| 1 | C1-Si2-C5-C6 -180°; C5-C6-C7-C8 -180°; C7-C8-C9-C10 0° | 0.000 |
| 2 | C1-Si2-C5-C6 -180°; C5-C6-C7-C8 180°; C7-C8-C9-C10 123° | 0.055 |
| 3 | C1-Si2-C5-C6 151°; C5-C6-C7-C8 47°; C7-C8-C9-C10 -1° | 0.174 |
| 4 | C1-Si2-C5-C6 35°; C5-C6-C7-C8 49°; C7-C8-C9-C10 121° | 0.186 |

### C[Si](C)(C)/C=C/C=C/CC(=O)O

| conformer | shape | ΔE (eV) |
| --- | --- | --- |
| 1 | C1-Si2-C5-C6 1°; C5-C6-C7-C8 -180°; C7-C8-C9-C10 117°; C8-C9-C10-O11 -122°; C9-C10-O12-H28 -179° | 0.000 |
| 2 | C1-Si2-C5-C6 176°; C5-C6-C7-C8 -179°; C7-C8-C9-C10 131°; C8-C9-C10-O11 14°; C9-C10-O12-H28 -178° | 0.037 |
| 3 | C1-Si2-C5-C6 -120°; C5-C6-C7-C8 -180°; C7-C8-C9-C10 -2°; C8-C9-C10-O11 -36°; C9-C10-O12-H28 177° | 0.063 |
| 4 | C1-Si2-C5-C6 -1°; C5-C6-C7-C8 31°; C7-C8-C9-C10 -130°; C8-C9-C10-O11 -12°; C9-C10-O12-H28 178° | 0.119 |
| 5 | C1-Si2-C5-C6 121°; C5-C6-C7-C8 31°; C7-C8-C9-C10 116°; C8-C9-C10-O11 -122°; C9-C10-O12-H28 -180° | 0.131 |

### C[Si](C)(C)/C=C/C=C\CC(=O)O

| conformer | shape | ΔE (eV) |
| --- | --- | --- |
| 1 | C1-Si2-C5-C6 0°; C5-C6-C7-C8 -179°; C7-C8-C9-C10 -151°; C8-C9-C10-O11 -9°; C9-C10-O12-H28 179° | 0.000 |
| 2 | C1-Si2-C5-C6 -1°; C5-C6-C7-C8 179°; C7-C8-C9-C10 142°; C8-C9-C10-O11 13°; C9-C10-O12-H28 -178° | 0.001 |
| 3 | C1-Si2-C5-C6 0°; C5-C6-C7-C8 179°; C7-C8-C9-C10 104°; C8-C9-C10-O11 -112°; C9-C10-O12-H28 -178° | 0.011 |